# Isomers, calculated (gas phase, 298.15 K)

## C18H26N2OS2 (±1 kcal/mol)

{"isomer": "OC[C@@]1(Cc2cnc3c(c2)SCCC3)NC[C@H]2CCCC[C@@H]2S1", "delta_h_relative_to_the_lowest_isomer_listed_kcal_per_mol": 0.0}
{"isomer": "CCc1ccccc1/C=N/[C@@]12CCSCC[C@H]1S[C@H](CCO)N2", "delta_h_relative_to_the_lowest_isomer_listed_kcal_per_mol": 17.4}

## C16H13N3OS (±0.9 kcal/mol)

{"isomer": "O[C@@H](c1ccc2ncncc2c1)c1cncc2c1SCC2", "delta_h_relative_to_the_lowest_isomer_listed_kcal_per_mol": 0.0}
{"isomer": "C#CNc1cnsc1/C=N/c1cc2c(c(C(C)=O)c1)CC2", "delta_h_relative_to_the_lowest_isomer_listed_kcal_per_mol": 81.5}

## C7H10O2S (±0.2 kcal/mol)

{"isomer": "C=C[C@@H]1C[C@@H](SC)C(=O)O1", "delta_h_relative_to_the_lowest_isomer_listed_kcal_per_mol": 0.0}
{"isomer": "C=C[C@@H]1C[C@H](SC)C(=O)O1", "delta_h_relative_to_the_lowest_isomer_listed_kcal_per_mol": 1.1}

## C17H27N3O2 (±0.3 kcal/mol)

{"isomer": "c1cc(N[C@@H]2NCCCCCO2)cc(O[C@H]2CCCNC2)c1", "delta_h_relative_to_the_lowest_isomer_listed_kcal_per_mol": 0.0}
{"isomer": "c1cc(N[C@@H]2NCCCCCO2)cc(O[C@@H]2CCCNC2)c1", "delta_h_relative_to_the_lowest_isomer_listed_kcal_per_mol": 0.0}